Bonds broken and formed (computed, gas phase, 298.15 K, bond dissociation enthalpies in kcal/mol, ±0.5 kcal/mol):

CN(C)c1ccc(CN)cn1 + O → NCc1ccc(O)nc1 + CNC: ΔH 6.1 kcal/mol
  broken: C-N in CN(C)c1ccc(CN)cn1 95.7, O-H in O 118.6
  formed: C-O in NCc1ccc(O)nc1 114.4, N-H in CNC 93.8

CC(=O)ON1CC(O)CC1=O + O → OO + CC(=O)ON1CCCC1=O: ΔH 64.5 kcal/mol
  broken: O-C in CC(=O)ON1CC(O)CC1=O 95.1, O-H in O 118.6
  formed: O-O in OO 50.1, C-H in CC(=O)ON1CCCC1=O 99.1

NC(=O)c1cc(Cl)ccn1 + N → NCl + NC(=O)c1ccccn1: ΔH 29.5 kcal/mol
  broken: Cl-C in NC(=O)c1cc(Cl)ccn1 95.9, N-H in N 107.2
  formed: Cl-N in NCl 61.3, C-H in NC(=O)c1ccccn1 112.3

O=C(O)c1cccc(OCS)c1 + CCl → C + O=C(O)c1cccc(OC(S)Cl)c1: ΔH -2.7 kcal/mol
  broken: H-C in O=C(O)c1cccc(OCS)c1 94.4, C-Cl in CCl 83.6
  formed: H-C in C 104.7, C-Cl in O=C(O)c1cccc(OC(S)Cl)c1 76.0

CC(Cc1ccccc1)[N+](=O)[O-] + N → NCC(Cc1ccccc1)[N+](=O)[O-] + [H][H]: ΔH 18.6 kcal/mol
  broken: C-H in CC(Cc1ccccc1)[N+](=O)[O-] 103.1, N-H in N 107.2
  formed: C-N in NCC(Cc1ccccc1)[N+](=O)[O-] 87.6, H-H in [H][H] 104.1